Proton affinities of C=CCCOCSC (calculated, isolated molecules, 298.15 K, ±0.02 eV)

| ion formed | atom | proton affinity (eV) |
| --- | --- | --- |
| C=CCC[OH+]CSC | O | 8.710 |
| C=CCCOC[SH+]C | S | 8.699 |